Tautomers, computed (isolated molecules, 298.15 K, ±0.3 to 0.7 kcal/mol)

tautomer A	tautomer B	ΔH (A to B) (kcal/mol)	ΔG (A to B) (kcal/mol)	B at equilibrium (%)
C=CC=C(CN)C(=O)C1CO1	C=CC=C(CN)C(O)=C1CO1	17.3	17.8	<1
C=CC=C(CN)C(=O)CC(=O)O	C=CC=C(CN)C(=O)C=C(O)O	4.6	5.6	<1
C=CC=C(CN)C(=O)CC(=O)O	C=CC=C(CN)C(O)=CC(=O)O	-2.2	-1.2	89
C=CC=C(CN)C(=O)CCl	C=CC=C(CN)C(O)=CCl	6.0	6.0	<1
C=CC=C(CN)C(=O)COC	C=CC=C(CN)C(O)=COC	5.8	5.3	<1
C=CC=C(Cl)C(=O)CCl	C=CC=C(Cl)C(O)=CCl	4.3	4.6	<1
C=CC=C(N)C(=O)CC(C)=O	C=CC=C(N)C(O)=CC(=C)O	18.0	18.9	<1
C=CC=C(N)C(=O)CC(C)=O	C=CC=C(N)C(=O)CC(=C)O	10.8	11.8	<1
C=CC=C(N)C(=O)CC(C)=O	C=CCC(=N)C(O)=CC(C)=O	3.5	3.9	<1
C=CC=C(N)C(=O)c1ccc(C)cc1	C=CCC(=N)C(O)=c1ccc(=C)cc1	29.8	31.1	<1
C=CC=C(N)C(=O)c1ccc(C)cc1	C=CCC(=N)C(=O)C1C=CC(=C)C=C1	35.9	36.2	<1
C=CC=C(N)C(=O)c1ccc(C)cc1	C=CC=C(N)C(=O)C1C=CC(=C)C=C1	30.4	31.0	<1
C=CC=C(N)C(=O)c1ccc(C)cc1	C=CC=C(N)C(O)=c1ccc(=C)cc1	29.7	30.6	<1
C=CC=C(NC(C)=O)C(=O)P(C)C	C=C(O)N=C(C=CC)C(=O)P(C)C	25.5	25.8	<1
C=CC=C(NC(C)=O)C(=O)P(C)C	C=CC=C(N=C(C)O)C(=O)P(C)C	9.9	10.3	<1
C=CC=C(NC(C)=O)C(=O)P(C)C	CC=CC(=NC(C)=O)C(=O)P(C)C	6.3	5.8	<1
C=CC=C(NC(C)=O)C(=O)P(C)C	C=CCC(=NC(=C)O)C(=O)P(C)C	27.7	28.2	<1
C=CC=C(O)C(=O)CCl	CC=CC(=O)C(=O)CCl	-1.6	-2.6	99
C=CC=C(O)C(=O)CCl	C=CCC(=O)C(=O)CCl	3.5	2.5	2
C=CC=C(O)C(=O)CCl	CC=CC(=O)C(O)=CCl	-0.6	-0.9	83
C=CC=C(O)C(=O)CCl	C=CC=C(O)C(O)=CCl	9.7	9.6	<1
C=CC=C(O)C=O	C=CCC(=O)C=O	5.6	4.3	<1
C=CC=C(O)C=O	CC=CC(=O)C=O	0.8	-0.3	63
C=CC=C(Oc1ccccc1)C(=O)OC(C)=O	C=CC=C(Oc1ccccc1)C(=O)OC(=C)O	20.5	20.9	<1
C=CC=C(S)C=O	CC=CC(=S)C=O	4.3	3.5	<1
C=CC=C(S)C=O	C=CCC(=S)C=O	10.6	10.0	<1